Enthalpies of isomers (computed, gas phase, 298.15 K)

**C5H8N2OS (±0.8 kJ/mol)**

isomer: ΔH relative to the lowest isomer listed (kJ/mol)
CSC/C(CC#N)=N\O: 0.9
CSC/C(CC#N)=N/O: 0.0

**C13H22OS2 (±1.1 kJ/mol)**

C1CC[C@H]2[C@@H](C1)CCC[C@H]2O[C@H]1CSCS1: 20.9
C1CC[C@H]2[C@H](C1)CCC[C@H]2O[C@@H]1CSCS1: 7.5
C1CC[C@H]2[C@H](C1)CCC[C@@H]2O[C@H]1CSCS1: 2.9
C1CC[C@H]2[C@H](C1)CCC[C@@H]2O[C@@H]1CSCS1: 0.0

**C10H16BrNO2 (±1 kJ/mol)**

CO/C(=C/Br)[C@]1(C(C)=O)CCCNC1: 1.0
CO/C(=C\Br)[C@]1(C(C)=O)CCCNC1: 0.0

**C14H17NO2S2 (±1.2 kJ/mol)**

C=C[C@]12Cc3ccncc3[C@H](S(C)(=O)=O)[C@@H]1CCS2: 30.7
C=C[C@]12Cc3ccncc3[C@@H](S(C)(=O)=O)[C@H]1CCS2: 16.4
C=C[C@]12Cc3ccncc3[C@@H](S(C)(=O)=O)[C@@H]1CCS2: 13.3
C=C[C@]12Cc3ccncc3[C@H](S(C)(=O)=O)[C@H]1CCS2: 0.0

**C15H28N2O2 (±1.2 kJ/mol)**

CC(C)[C@H]1CCCC[C@@H]1CC[C@@]1([N+](=O)[O-])CCNC1: 4.6
CC(C)[C@H]1CCCC[C@@H]1CC[C@]1([N+](=O)[O-])CCNC1: 4.6
CC(C)[C@H]1CCCC[C@H]1CC[C@]1([N+](=O)[O-])CCNC1: 1.5
CC(C)[C@H]1CCCC[C@H]1CC[C@@]1([N+](=O)[O-])CCNC1: 0.0

**C13H23NOS (±1.1 kJ/mol)**

CS[C@H]1CC[C@H]2[C@@H](CCN[C@H]2C(C)=O)[C@H]1C: 31.0
CS[C@H]1CC[C@H]2[C@@H](CCN[C@@H]2C(C)=O)[C@@H]1C: 15.8
CS[C@H]1CC[C@H]2[C@@H](CCN[C@H]2C(C)=O)[C@@H]1C: 7.7
CS[C@H]1CC[C@H]2[C@H](CCN[C@H]2C(C)=O)[C@@H]1C: 0.0

**C11H11N3O3S (±3 kJ/mol)**

O=[N+]([O-])[C@H](O)Cn1cccc1/C=C\c1nccs1: 381.1
Nc1cccc(Oc2cnc(OC/C=N\O)s2)c1: 311.3
C=C(NC(=O)c1ccns1)c1coc(N)c1OC: 210.0
CSc1cc(NO)cc(C(=O)Nc2cocn2)c1: 209.3
CCOc1cc(C)ccc1OC(=O)c1nnsn1: 179.8
O=C(O)c1ccc(NO)cc1NCc1cscn1: 140.2
O=S(=O)(N[C@H](O)c1ccccc1)c1ccncn1: 109.7
COC(=O)N1CCCc2c(C#N)sc(C(N)=O)c21: 0.0

**C6H13NO2 (±1.7 kJ/mol)**

COC/C(=N/O)C(C)C: 104.0
CC(C)C/C(CO)=N\O: 53.9
CC(C)/C(CCO)=N\O: 53.2
COCCC(=N)CCO: 0.5
CC(C)(C)C/C(O)=N/O: 0.0